Bonds broken and formed, calculated (gas phase, 298.15 K, bond dissociation enthalpies in kJ/mol, ±2 kJ/mol)

Nc1cscc1Cl + Cl -> ClCl + Nc1ccsc1
Broken: Cl-C in Nc1cscc1Cl 416, Cl-H in Cl 431
Formed: Cl-Cl in ClCl 242, C-H in Nc1ccsc1 483
ΔH = 847 - 725 = 122 kJ/mol

C#CCC(C)C[N+](=O)[O-] + OO -> CO + C#CCC(O)C[N+](=O)[O-]
Broken: C-C in C#CCC(C)C[N+](=O)[O-] 376, O-O in OO 210
Formed: C-O in CO 384, C-O in C#CCC(O)C[N+](=O)[O-] 407
ΔH = 586 - 791 = -205 kJ/mol